## Heats of reaction (calculated, isolated molecules, 298.15 K, machine-learned potential, ±3 kJ/mol)

reaction: type | heat of reaction (kJ/mol) | Gibbs energy of reaction (kJ/mol)
COc1ccc(Cc2ccccc2)[nH]1 + ClCl (chlorine) → COc1ccc(Cc2cccc(Cl)c2)[nH]1 + Cl (hydrogen chloride): chlorination of the aromatic ring | -124.1 | -120.8
COc1ccc(Cc2ccccc2)[nH]1 + O[N+](=O)[O-] (nitric acid) → COc1cc([N+](=O)[O-])c(Cc2ccccc2)[nH]1 + O (water): nitration of the aromatic ring with nitric acid | -140.3 | -132.9
COc1ccc(Cc2ccccc2)[nH]1 + ClCl (chlorine) → ClCOc1ccc(Cc2ccccc2)[nH]1 + Cl (hydrogen chloride): chlorination of a saturated carbon | -124.1 | -120.1
COc1ccc(Cc2ccccc2)[nH]1 + ClCl (chlorine) → COc1ccc(C(Cl)c2ccccc2)[nH]1 + Cl (hydrogen chloride): chlorination of a saturated carbon | -123.2 | -120.4
COc1ccc(Cc2ccccc2)[nH]1 + O[N+](=O)[O-] (nitric acid) → COc1ccc(Cc2ccc([N+](=O)[O-])cc2)[nH]1 + O (water): nitration of the aromatic ring with nitric acid | -130.0 | -123.3
COc1ccc(Cc2ccccc2)[nH]1 + ClCl (chlorine) → COc1cc(Cl)c(Cc2ccccc2)[nH]1 + Cl (hydrogen chloride): chlorination of the aromatic ring | -119.3 | -116.7
COc1ccc(Cc2ccccc2)[nH]1 + C (methane) → COc1ccc(C)[nH]1 + Cc1ccccc1 (toluene): exchange of groups with methane | 13.7 | -0.1
OC(CCc1ccccc1)CC(F)(F)F + O[N+](=O)[O-] (nitric acid) → O=[N+]([O-])c1cccc(CCC(O)CC(F)(F)F)c1 + O (water): nitration of the aromatic ring with nitric acid | -126.4 | -121.1
OC(CCc1ccccc1)CC(F)(F)F + O[N+](=O)[O-] (nitric acid) → O=[N+]([O-])c1ccc(CCC(O)CC(F)(F)F)cc1 + O (water): nitration of the aromatic ring with nitric acid | -126.7 | -121.6
OC(CCc1ccccc1)CC(F)(F)F + ClCl (chlorine) → OC(CCc1ccccc1Cl)CC(F)(F)F + Cl (hydrogen chloride): chlorination of the aromatic ring | -124.2 | -121.8
OC(CCc1ccccc1)CC(F)(F)F + ClCl (chlorine) → OC(CC(Cl)c1ccccc1)CC(F)(F)F + Cl (hydrogen chloride): chlorination of a saturated carbon | -124.2 | -122.5
OC(CCc1ccccc1)CC(F)(F)F → O=C(CCc1ccccc1)CC(F)(F)F + [H][H] (hydrogen): loss of hydrogen from the alcohol | 73.2 | 36.2
OC(CCc1ccccc1)CC(F)(F)F + ClCl (chlorine) → OC(Cl)(CCc1ccccc1)CC(F)(F)F + Cl (hydrogen chloride): chlorination of a saturated carbon | -132.9 | -127.5
OC(CCc1ccccc1)CC(F)(F)F → FC(F)(F)CC=CCc1ccccc1 + O (water): loss of water | 45.8 | -4.0
OC(CCc1ccccc1)CC(F)(F)F + ClCl (chlorine) → OC(CCc1ccc(Cl)cc1)CC(F)(F)F + Cl (hydrogen chloride): chlorination of the aromatic ring | -117.2 | -115.6
CC1CCC(=O)C(C(C)C)C1 + C#N (hydrogen cyanide) → CC1CCC(O)(C#N)C(C(C)C)C1: addition of hydrogen cyanide to the carbonyl group | -47.1 | 1.6
CC1CCC(=O)C(C(C)C)C1 + C (methane) → CC (ethane) + CCC1CC(C)CCC1=O: exchange of groups with methane | 13.0 | 8.2
CC1CCC(=O)C(C(C)C)C1 + CN (methylamine) → CN=C1CCC(C)CC1C(C)C + O (water): imine formation with methylamine | 2.2 | 7.2
CC1CCC(=O)C(C(C)C)C1 + [H][H] (hydrogen) → CC1CCC(O)C(C(C)C)C1: hydrogenation of the C=O bond | -58.7 | -21.7
CC1CCC(=O)C(C(C)C)C1 + CO (methanol) → COC1(O)CCC(C)CC1C(C)C: addition of methanol to the carbonyl group | -34.7 | 22.8
CC1CCC(=O)C(C(C)C)C1 + O (water) → CC1CCC(O)(O)C(C(C)C)C1: hydration of the carbonyl group | -18.8 | 31.3
CC1CCC(=O)C(C(C)C)C1 + ClCl (chlorine) → CC1CCC(=O)C(C(C)(C)Cl)C1 + Cl (hydrogen chloride): chlorination of a saturated carbon | -138.2 | -133.0
CC1CCC(=O)C(C(C)C)C1 + ClCl (chlorine) → CC(C)C1CC(CCl)CCC1=O + Cl (hydrogen chloride): chlorination of a saturated carbon | -118.8 | -116.9
NCc1cc(C=O)cc(C2CC2)c1 + NO (hydroxylamine) → NCc1cc(C=NO)cc(C2CC2)c1 + O (water): oxime formation | -50.0 | -45.0
NCc1cc(C=O)cc(C2CC2)c1 + ClCl (chlorine) → NCc1cc(C=O)c(Cl)c(C2CC2)c1 + Cl (hydrogen chloride): chlorination of the aromatic ring | -112.0 | -110.0
NCc1cc(C=O)cc(C2CC2)c1 + [H][H] (hydrogen) → CCCc1cc(C=O)cc(CN)c1: opening of the three-membered ring with hydrogen | -148.7 | -117.2
NCc1cc(C=O)cc(C2CC2)c1 + CN (methylamine) → CN=Cc1cc(CN)cc(C2CC2)c1 + O (water): imine formation with methylamine | -20.1 | -14.4
NCc1cc(C=O)cc(C2CC2)c1 + C (methane) → C=O (formaldehyde) + Cc1cc(CN)cc(C2CC2)c1: exchange of groups with methane | 55.4 | 46.7
NCc1cc(C=O)cc(C2CC2)c1 + ClCl (chlorine) → NCc1cc(C2CC2)cc(C=O)c1Cl + Cl (hydrogen chloride): chlorination of the aromatic ring | -115.1 | -111.7
NCc1cc(C=O)cc(C2CC2)c1 + ClCl (chlorine) → NCc1cc(C=O)cc(C2CC2Cl)c1 + Cl (hydrogen chloride): chlorination of a saturated carbon | -114.2 | -112.0
NCc1cc(C=O)cc(C2CC2)c1 + OO (hydrogen peroxide) → NCc1cc(C(=O)O)cc(C2CC2)c1 + O (water): oxidation of the C(=O)-H group with hydrogen peroxide | -364.3 | -358.1
CC1CCC(B(O)O)([N+](=O)[O-])C(C)(C(=O)Nc2nc(C#N)co2)C1 + C (methane) → CC1CCC(B(O)O)([N+](=O)[O-])C(C)(C)C1 + N#Cc1coc(NC=O)n1: exchange of groups with methane | 49.4 | 32.5
CC1CCC(B(O)O)([N+](=O)[O-])C(C)(C(=O)Nc2nc(C#N)co2)C1 + 3 [H][H] (hydrogen) → CC1CCC(N)(B(O)O)C(C)(C(=O)Nc2nc(C#N)co2)C1 + 2 O (water): reduction of the nitro group with hydrogen | -426.3 | -414.9
CC1CCC(B(O)O)([N+](=O)[O-])C(C)(C(=O)Nc2nc(C#N)co2)C1 + ClCl (chlorine) → CC1CCC(B(O)O)([N+](=O)[O-])C(C)(C(=O)Nc2nc(C#N)co2)C1Cl + Cl (hydrogen chloride): chlorination of a saturated carbon | -95.0 | -89.4
CC1CCC(B(O)O)([N+](=O)[O-])C(C)(C(=O)Nc2nc(C#N)co2)C1 + O (water) → CC1CCC(B(O)O)([N+](=O)[O-])C(C)(C(=O)O)C1 + N#Cc1coc(N)n1: hydrolysis of the C(=O)-N bond | 8.2 | -1.3
CC1CCC(B(O)O)([N+](=O)[O-])C(C)(C(=O)Nc2nc(C#N)co2)C1 + O (water) → CC1CCC(B(O)O)([N+](=O)[O-])C(C)(C(=O)Nc2nc(C(N)=O)co2)C1: addition of water to the C≡N bond | -85.4 | -38.4
CC1CCC(B(O)O)([N+](=O)[O-])C(C)(C(=O)Nc2nc(C#N)co2)C1 + C (methane) → C#N (hydrogen cyanide) + Cc1coc(NC(=O)C2(C)CC(C)CCC2(B(O)O)[N+](=O)[O-])n1: exchange of groups with methane | 19.4 | 17.6
CC1CCC(B(O)O)([N+](=O)[O-])C(C)(C(=O)Nc2nc(C#N)co2)C1 + ClCl (chlorine) → CC1CCC(B(O)O)([N+](=O)[O-])C(C)(C(=O)Nc2nc(C#N)c(Cl)o2)C1 + Cl (hydrogen chloride): chlorination of the aromatic ring | -88.3 | -85.1